**Bond dissociation enthalpies (computed, isolated molecules, 298.15 K, from a machine-learned potential, ±0.5 kcal/mol)**

NC(C(=O)NCBr)c1ccccc1:

| bond | radicals formed | bond dissociation enthalpy (kcal/mol) |
| --- | --- | --- |
| C-Br | [CH2]NC(=O)C(N)c1ccccc1 + [Br] | 64.5 |
| C-C | N[CH]c1ccccc1 + O=[C]NCBr | 72.5 |
| C-N | [NH2] + O=C([CH]c1ccccc1)NCBr | 75.3 |
| C-H | N[C](C(=O)NCBr)c1ccccc1 + [H] | 76.0 |
| C-C | N[CH]C(=O)NCBr + [c]1ccccc1 | 89.7 |
| C-H | NC(C(=O)N[CH]Br)c1ccccc1 + [H] | 95.7 |
| C-N | [NH]C(=O)C(N)c1ccccc1 + [CH2]Br | 98.0 |
| C-N | NC([C]=O)c1ccccc1 + [NH]CBr | 99.5 |
| N-H | [NH]C(C(=O)NCBr)c1ccccc1 + [H] | 101.5 |
| N-H | NC(C(=O)[N]CBr)c1ccccc1 + [H] | 111.3 |
| C-H | NC(C(=O)NCBr)c1[c]cccc1 + [H] | 112.3 |
| C-H | NC(C(=O)NCBr)c1c[c]ccc1 + [H] | 112.6 |
| C-H | NC(C(=O)NCBr)c1cc[c]cc1 + [H] | 113.0 |

C[N+]([O-])=Cc1ccc(Cl)cc1:

| bond | radicals formed | bond dissociation enthalpy (kcal/mol) |
| --- | --- | --- |
| C-H | [CH2][N+]([O-])=Cc1ccc(Cl)cc1 + [H] | 92.7 |
| C-Cl | C[N+]([O-])=Cc1cc[c]cc1 + [Cl] | 97.1 |
| C-H | C[N+]([O-])=Cc1[c]cc(Cl)cc1 + [H] | 112.8 |
| C-H | C[N+]([O-])=[C]c1ccc(Cl)cc1 + [H] | 113.3 |
| C-H | C[N+]([O-])=Cc1c[c]c(Cl)cc1 + [H] | 114.3 |
| C-C | [CH]=[N+](C)[O-] + Clc1cc[c]cc1 | 124.0 |

NC(=O)c1cccc2ccc(C(F)(F)F)cc12:

| bond | radicals formed | bond dissociation enthalpy (kcal/mol) |
| --- | --- | --- |
| C-N | [NH2] + O=[C]c1cccc2ccc(C(F)(F)F)cc12 | 97.3 |
| C-C | N[C]=O + FC(F)(F)c1ccc2ccc[c]c2c1 | 99.1 |
| C-C | NC(=O)c1cccc2cc[c]cc12 + F[C](F)F | 110.6 |
| N-H | [NH]C(=O)c1cccc2ccc(C(F)(F)F)cc12 + [H] | 111.0 |
| C-H | NC(=O)c1[c]ccc2ccc(C(F)(F)F)cc12 + [H] | 111.7 |
| C-H | NC(=O)c1cccc2ccc(C(F)(F)F)[c]c12 + [H] | 112.6 |
| C-H | NC(=O)c1c[c]cc2ccc(C(F)(F)F)cc12 + [H] | 113.1 |
| C-H | NC(=O)c1cc[c]c2ccc(C(F)(F)F)cc12 + [H] | 113.4 |
| C-H | NC(=O)c1cccc2[c]cc(C(F)(F)F)cc12 + [H] | 113.6 |
| C-H | NC(=O)c1cccc2c[c]c(C(F)(F)F)cc12 + [H] | 114.3 |
| C-F | NC(=O)c1cccc2ccc([C](F)F)cc12 + [F] | 118.1 |

CCc1cc(C(=O)O)on1:

| bond | radicals formed | bond dissociation enthalpy (kcal/mol) |
| --- | --- | --- |
| C-C | [CH3] + [CH2]c1cc(C(=O)O)on1 | 81.5 |
| C-H | C[CH]c1cc(C(=O)O)on1 + [H] | 90.6 |
| C-H | [CH2]Cc1cc(C(=O)O)on1 + [H] | 102.0 |
| C-C | CCc1c[c]on1 + O=[C]O | 108.4 |
| C-O | CCc1cc([C]=O)on1 + [OH] | 109.6 |
| C-C | [CH2]C + O=C(O)c1c[c]no1 | 109.8 |
| O-H | CCc1cc(C([O])=O)on1 + [H] | 111.3 |
| C-H | CCc1[c]c(C(=O)O)on1 + [H] | 122.0 |